# Calculated heats of reaction (gas phase, 298.15 K, ±0.8 kcal/mol)

reaction	ΔH (kcal/mol)
CSC(N)Cc1ccc(N)cc1 + methane (C) = CCc1ccc(N)cc1 + CSCN	6.3
CSC(N)Cc1ccc(N)cc1 + chlorine (ClCl) = Nc1ccc(CC(N)SCCl)cc1 + hydrogen chloride (Cl)	-28.4
CSC(N)Cc1ccc(N)cc1 + chlorine (ClCl) = CSC(N)C(Cl)c1ccc(N)cc1 + hydrogen chloride (Cl)	-29.9
CSC(N)Cc1ccc(N)cc1 + nitric acid (O[N+](=O)[O-]) = CSC(N)Cc1ccc(N)c([N+](=O)[O-])c1 + water (O)	-32.3
CSC(N)Cc1ccc(N)cc1 + hydrogen peroxide (OO) = CS(=O)C(N)Cc1ccc(N)cc1 + water (O)	-54.0
CSC(N)Cc1ccc(N)cc1 + chlorine (ClCl) = CSC(N)Cc1ccc(N)c(Cl)c1 + hydrogen chloride (Cl)	-30.6
CSC(N)Cc1ccc(N)cc1 + methane (C) = CSC(C)N + Cc1ccc(N)cc1	3.2
CSC(N)Cc1ccc(N)cc1 + chlorine (ClCl) = CSC(N)Cc1ccc(N)cc1Cl + hydrogen chloride (Cl)	-30.3